Bond dissociation enthalpy by substituent, calculated (gas phase, 298.15 K, ±2 kJ/mol)

substituent: molecule, product, bond dissociation enthalpy (kJ/mol)
2-furyl: C1=CC(c2ccco2)C=CO1, C1=C[C](c2ccco2)C=CO1 + [H], 274
4-methoxyphenyl: COc1ccc(C2C=COC=C2)cc1, COc1ccc([C]2C=COC=C2)cc1 + [H], 289
H: C1=COC=CC1, [CH]1C=COC=C1 + [H], 311
ethyl: CCC1C=COC=C1, CC[C]1C=COC=C1 + [H], 311
benzyl: C1=CC(Cc2ccccc2)C=CO1, C1=C[C](Cc2ccccc2)C=CO1 + [H], 314

trifluoromethoxy: CC(=O)OC(C[N+](=O)[O-])OC(F)(F)F, C[C]=O + [O]C(C[N+](=O)[O-])OC(F)(F)F, 417
methylsulfonyl: CC(=O)OC(C[N+](=O)[O-])S(C)(=O)=O, C[C]=O + CS(=O)(=O)C([O])C[N+](=O)[O-], 417
dimethylamino: CC(=O)OC(C[N+](=O)[O-])N(C)C, C[C]=O + CN(C)C([O])C[N+](=O)[O-], 421
methyl: CC(=O)OC(C)C[N+](=O)[O-], C[C]=O + CC([O])C[N+](=O)[O-], 423
cyclopropyl: CC(=O)OC(C[N+](=O)[O-])C1CC1, C[C]=O + [O]C(C[N+](=O)[O-])C1CC1, 426

dimethylphosphino: COP(=O)(O)OCP(C)C, [CH3] + CP(C)COP([O])(=O)O, 378
isopropenyl: C=C(C)COP(=O)(O)OC, C=C(C)COP([O])(=O)O + [CH3], 379
propargyl: C#CCCOP(=O)(O)OC, C#CCCOP([O])(=O)O + [CH3], 380
4-(trifluoromethyl)phenyl: COP(=O)(O)OCc1ccc(C(F)(F)F)cc1, [CH3] + [O]P(=O)(O)OCc1ccc(C(F)(F)F)cc1, 387
methylsulfonyl: COP(=O)(O)OCS(C)(=O)=O, [CH3] + CS(=O)(=O)COP([O])(=O)O, 394